Calculated geometry (gas phase, Å, at the energy minimum):

CC(=O)COCOCc1ccncc1, C10H13NO3

27
C10H13NO3
C -0.268 -1.765 1.752
C 1.159 -1.686 1.301
O 2.100 -1.708 2.061
C 1.441 -1.579 -0.186
O 0.240 -1.537 -0.936
C 0.442 -1.092 -2.245
O 0.745 0.272 -2.330
C -0.352 1.118 -2.025
C -0.534 1.378 -0.553
C -1.798 1.392 0.024
C -1.920 1.678 1.380
N -0.884 1.929 2.181
C 0.329 1.913 1.617
C 0.552 1.657 0.271
H -0.299 -1.820 2.835
H -0.816 -0.893 1.396
H -0.745 -2.638 1.307
H 2.048 -2.441 -0.480
H 2.033 -0.676 -0.343
H -0.486 -1.311 -2.776
H 1.286 -1.606 -2.708
H -0.144 2.060 -2.533
H -1.273 0.702 -2.444
H -2.679 1.176 -0.565
H -2.897 1.694 1.846
H 1.162 2.115 2.278
H 1.557 1.668 -0.127

Rotational constants (GHz): 0.802, 0.697, 0.459

CC(=O)NCOCOCCC#N, C7H12N2O3

24
C7H12N2O3
C -1.391 0.283 2.365
C -0.082 0.128 1.639
O 0.576 1.083 1.258
N 0.345 -1.155 1.451
C 1.595 -1.466 0.813
O 1.495 -1.659 -0.580
C 1.739 -0.518 -1.385
O 0.759 -0.397 -2.366
C -0.515 -0.052 -1.865
C -0.635 1.459 -1.649
C -1.915 1.769 -1.017
N -2.931 1.952 -0.496
H -1.930 1.126 1.945
H -2.008 -0.611 2.307
H -1.179 0.493 3.413
H -0.270 -1.907 1.705
H 1.961 -2.404 1.222
H 2.291 -0.662 1.048
H 2.670 -0.660 -1.930
H 1.789 0.367 -0.745
H -1.239 -0.378 -2.608
H -0.718 -0.587 -0.936
H -0.561 1.981 -2.601
H 0.153 1.813 -0.986

Rotational constants (GHz): 1.049, 0.855, 0.535

CC(=O)NCOCOCN, C5H12N2O3

22
C5H12N2O3
C -3.403 -0.700 -0.623
C -1.931 -0.788 -0.311
O -1.506 -1.041 0.800
N -1.102 -0.571 -1.378
C 0.301 -0.415 -1.186
O 0.563 0.908 -0.750
C 1.938 1.156 -0.583
O 2.528 0.405 0.424
C 2.068 0.737 1.753
N 1.091 -0.131 2.307
H -3.692 0.348 -0.695
H -3.639 -1.187 -1.568
H -3.961 -1.163 0.183
H -1.509 -0.186 -2.212
H 0.818 -0.599 -2.132
H 0.634 -1.133 -0.440
H 2.002 2.226 -0.375
H 2.484 0.912 -1.499
H 1.673 1.754 1.728
H 2.960 0.710 2.373
H 0.236 -0.173 1.768
H 1.446 -1.069 2.417

Rotational constants (GHz): 2.310, 0.778, 0.626

CC(=O)NCOCOCN(C)C, C7H16N2O3

28
C7H16N2O3
C -2.562 -0.157 -1.539
C -1.840 -1.440 -1.205
O -2.417 -2.512 -1.171
N -0.498 -1.302 -0.996
C 0.301 -2.409 -0.567
O 0.616 -2.349 0.820
C 1.818 -1.694 1.079
O 1.839 -0.371 0.608
C 0.914 0.478 1.259
N 0.378 1.392 0.277
C 1.419 2.282 -0.223
C -0.708 2.159 0.868
H -2.804 -0.164 -2.600
H -1.967 0.727 -1.317
H -3.496 -0.130 -0.984
H -0.122 -0.367 -0.897
H -0.285 -3.308 -0.723
H 1.229 -2.446 -1.139
H 2.652 -2.181 0.571
H 1.951 -1.735 2.161
H 0.089 -0.103 1.672
H 1.433 1.013 2.071
H 2.228 1.693 -0.646
H 1.002 2.920 -1.000
H 1.824 2.921 0.575
H -0.377 2.758 1.728
H -1.500 1.487 1.196
H -1.116 2.837 0.121

Rotational constants (GHz): 1.080, 0.723, 0.487